Vibrations, computed (gas phase, harmonic):

**CC(=O)/C=C/C=C/CN, C7H11NO**

Harmonic vibrations (cm^-1): 46, 73, 102, 109, 143, 209, 227, 259, 295, 336, 416, 479, 555, 572, 583, 804, 829, 852, 889, 934, 974, 1012, 1027, 1046, 1048, 1140, 1163, 1187, 1233, 1281, 1300, 1320, 1326, 1357, 1398, 1425, 1479, 1489, 1510, 1653, 1661, 1703, 1729, 2997, 3048, 3058, 3119, 3148, 3154, 3163, 3166, 3174, 3506, 3595
Zero-point energy: 106.2 kcal/mol
Entropy at 298.15 K (vibrations below 60 cm^-1 counted as 60): 424.1 J/(mol K)
Rotational constants (GHz): 6.097, 0.479, 0.457

**CC(=O)/C=C\C=C\CN, C7H11NO**

Harmonic vibrations (cm^-1): 36, 66, 88, 125, 152, 216, 219, 295, 319, 334, 381, 491, 600, 620, 701, 738, 822, 854, 880, 935, 952, 987, 996, 1034, 1047, 1122, 1160, 1183, 1210, 1246, 1283, 1323, 1387, 1390, 1392, 1457, 1476, 1479, 1484, 1632, 1670, 1687, 1742, 3028, 3042, 3060, 3111, 3126, 3139, 3166, 3174, 3224, 3505, 3588
Zero-point energy: 106.3 kcal/mol
Entropy at 298.15 K (vibrations below 60 cm^-1 counted as 60): 421.8 J/(mol K)
Rotational constants (GHz): 3.818, 0.693, 0.593